Conformers (calculated, isolated molecules, atoms numbered as in the SMILES, hydrogens last, from a machine-learned potential, ±0.1 kcal/mol)

**CNc1cc(O[C@@H](SCNC(C)=O)[C@@H]2S[C@@H]2N)c(F)nn1**

conformer	shape	ΔE (kcal/mol)
1	C1-N2-C3-C4 20°; C4-C5-O6-C7 -82°; C5-O6-C7-S8 164°; O6-C7-S8-C9 -74°; C7-S8-C9-N10 -72°	0.00
2	C1-N2-C3-C4 -170°; C4-C5-O6-C7 -147°; C5-O6-C7-S8 45°; O6-C7-S8-C9 73°; C7-S8-C9-N10 -76°	0.90
3	C1-N2-C3-C4 -19°; C4-C5-O6-C7 151°; C5-O6-C7-S8 152°; O6-C7-S8-C9 -53°; C7-S8-C9-N10 -62°	2.01
4	C1-N2-C3-C4 170°; C4-C5-O6-C7 -1°; C5-O6-C7-S8 76°; O6-C7-S8-C9 63°; C7-S8-C9-N10 81°	2.85
5	C1-N2-C3-C4 -170°; C4-C5-O6-C7 -2°; C5-O6-C7-S8 76°; O6-C7-S8-C9 69°; C7-S8-C9-N10 90°; hydrogen bond N17-H···O13 2.15 Å	3.72

**CNc1cc(O[C@@H](SCNC(C)=O)[C@@H]2S[C@H]2N)c(F)nn1**

conformer	shape	ΔE (kcal/mol)
1	C1-N2-C3-C4 168°; C4-C5-O6-C7 19°; C5-O6-C7-S8 98°; O6-C7-S8-C9 -136°; C7-S8-C9-N10 84°	0.00
2	C1-N2-C3-C4 169°; C4-C5-O6-C7 -143°; C5-O6-C7-S8 49°; O6-C7-S8-C9 70°; C7-S8-C9-N10 89°	0.00
3	C1-N2-C3-C4 -22°; C4-C5-O6-C7 -8°; C5-O6-C7-S8 152°; O6-C7-S8-C9 -82°; C7-S8-C9-N10 -84°	1.49
4	C1-N2-C3-C4 168°; C4-C5-O6-C7 -156°; C5-O6-C7-S8 57°; O6-C7-S8-C9 63°; C7-S8-C9-N10 -79°	2.49
5	C1-N2-C3-C4 22°; C4-C5-O6-C7 14°; C5-O6-C7-S8 135°; O6-C7-S8-C9 169°; C7-S8-C9-N10 -95°	3.22

**CNc1cc(O[C@@H](SCNC(C)=O)[C@H]2S[C@@H]2N)c(F)nn1**

conformer	shape	ΔE (kcal/mol)
1	C1-N2-C3-C4 169°; C4-C5-O6-C7 10°; C5-O6-C7-S8 79°; O6-C7-S8-C9 -125°; C7-S8-C9-N10 -52°	0.00
2	C1-N2-C3-C4 171°; C4-C5-O6-C7 14°; C5-O6-C7-S8 68°; O6-C7-S8-C9 51°; C7-S8-C9-N10 -77°	0.78
3	C1-N2-C3-C4 168°; C4-C5-O6-C7 15°; C5-O6-C7-S8 80°; O6-C7-S8-C9 -119°; C7-S8-C9-N10 -62°	0.88
4	C1-N2-C3-C4 -19°; C4-C5-O6-C7 -141°; C5-O6-C7-S8 53°; O6-C7-S8-C9 66°; C7-S8-C9-N10 -74°	4.70
5	C1-N2-C3-C4 -170°; C4-C5-O6-C7 -129°; C5-O6-C7-S8 -102°; O6-C7-S8-C9 -139°; C7-S8-C9-N10 66°	5.57

**CNc1cc(O[C@@H](SCNC(C)=O)[C@H]2S[C@H]2N)c(F)nn1**

conformer	shape	ΔE (kcal/mol)
1	C1-N2-C3-C4 -171°; C4-C5-O6-C7 23°; C5-O6-C7-S8 125°; O6-C7-S8-C9 45°; C7-S8-C9-N10 -83°	0.00
2	C1-N2-C3-C4 170°; C4-C5-O6-C7 -143°; C5-O6-C7-S8 58°; O6-C7-S8-C9 -137°; C7-S8-C9-N10 -83°; hydrogen bond N10-H···N17 2.10 Å	0.19
3	C1-N2-C3-C4 -20°; C4-C5-O6-C7 -3°; C5-O6-C7-S8 77°; O6-C7-S8-C9 24°; C7-S8-C9-N10 57°	1.65
4	C1-N2-C3-C4 170°; C4-C5-O6-C7 -134°; C5-O6-C7-S8 57°; O6-C7-S8-C9 -149°; C7-S8-C9-N10 65°	1.90
5	C1-N2-C3-C4 -171°; C4-C5-O6-C7 34°; C5-O6-C7-S8 128°; O6-C7-S8-C9 -55°; C7-S8-C9-N10 -49°	3.76

**CCNCCN**

conformer	shape	ΔE (kcal/mol)
1	C1-C2-N3-C4 177°; C2-N3-C4-C5 -170°; N3-C4-C5-N6 63°; C4-C5-N6-H17 -168°	0.00
2	C1-C2-N3-C4 176°; C2-N3-C4-C5 175°; N3-C4-C5-N6 -64°; C4-C5-N6-H17 53°	0.30
3	C1-C2-N3-C4 173°; C2-N3-C4-C5 80°; N3-C4-C5-N6 61°; C4-C5-N6-H17 -51°	0.56
4	C1-C2-N3-C4 -78°; C2-N3-C4-C5 174°; N3-C4-C5-N6 -66°; C4-C5-N6-H17 172°	1.10
5	C1-C2-N3-C4 177°; C2-N3-C4-C5 -179°; N3-C4-C5-N6 -179°; C4-C5-N6-H17 -57°	1.57

18
CCNCCN conformer 1, 0.00 kcal/mol
C 2.333 0.403 1.430
C 1.361 0.891 0.375
N 0.461 -0.176 -0.027
C -0.532 0.256 -0.990
C -1.579 -0.822 -1.183
N -2.293 -1.042 0.077
H 1.798 0.066 2.319
H 3.012 1.200 1.731
H 2.918 -0.432 1.051
H 1.909 1.219 -0.511
H 0.814 1.770 0.749
H -0.037 -0.528 0.784
H -0.038 0.462 -1.942
H -1.034 1.190 -0.682
H -1.075 -1.751 -1.449
H -2.237 -0.544 -2.013
H -2.848 -1.884 0.032
H -2.934 -0.279 0.250

18
CCNCCN conformer 2, 0.30 kcal/mol
C -0.502 -2.081 -1.670
C 0.510 -1.258 -0.898
N -0.157 -0.265 -0.070
C 0.771 0.491 0.761
C 0.034 1.583 1.508
N -0.510 2.540 0.552
H -1.160 -2.622 -0.989
H -0.006 -2.813 -2.305
H -1.118 -1.437 -2.294
H 1.163 -0.724 -1.591
H 1.156 -1.922 -0.304
H -0.822 -0.738 0.532
H 1.311 -0.149 1.474
H 1.509 0.951 0.103
H 0.733 2.099 2.167
H -0.729 1.116 2.147
H -1.058 2.032 -0.132
H -1.126 3.197 1.009

18
CCNCCN conformer 3, 0.56 kcal/mol
C 1.236 2.238 -0.360
C 0.872 0.787 -0.606
N -0.509 0.537 -0.220
C -0.988 -0.795 -0.572
C -0.513 -1.831 0.431
N -1.047 -1.501 1.747
H 0.609 2.899 -0.960
H 2.274 2.428 -0.627
H 1.091 2.493 0.688
H 1.520 0.142 -0.010
H 1.053 0.528 -1.660
H -1.100 1.231 -0.656
H -0.667 -1.095 -1.580
H -2.077 -0.777 -0.552
H 0.582 -1.887 0.402
H -0.891 -2.808 0.127
H -0.835 -0.530 1.941
H -0.609 -2.060 2.466

18
CCNCCN conformer 4, 1.10 kcal/mol
C -1.321 1.671 -1.033
C -0.107 1.775 -0.127
N 0.607 0.505 -0.028
C -0.037 -0.454 0.862
C 0.689 -1.782 0.802
N 0.537 -2.354 -0.530
H -1.021 1.332 -2.023
H -1.810 2.640 -1.128
H -2.054 0.967 -0.643
H 0.584 2.510 -0.539
H -0.417 2.144 0.862
H 1.540 0.684 0.323
H -0.080 -0.095 1.900
H -1.060 -0.608 0.521
H 1.737 -1.621 1.096
H 0.252 -2.463 1.533
H 1.113 -3.177 -0.639
H 0.847 -1.670 -1.209

**CC(=O)[C@@H]1CC[C@@H]2NCC[C@]2(F)N1**

conformer	shape	ΔE (kcal/mol)
1	C1-C2-C4-C5 -46°; C2 on C4 equatorial; N8 on C7 axial; C10 on C11 equatorial; F12 on C11 axial	0.00
2	C1-C2-C4-C5 -49°	1.29
3	C1-C2-C4-C5 -82°; C2 on C4 equatorial; N8 on C7 axial; C10 on C11 equatorial; F12 on C11 axial	1.64
4	C1-C2-C4-C5 67°; C2 on C4 equatorial; N8 on C7 axial; C10 on C11 equatorial; F12 on C11 axial	2.08
5	C1-C2-C4-C5 158°; C2 on C4 equatorial; N8 on C7 axial; C10 on C11 equatorial; F12 on C11 axial	2.64